Computed forces (eV/Å, ±0.009) and positions (Å), a distorted molecule. Atoms in the order of the SMILES, hydrogens last

COCC1=CCC[C@H]1c1ccc(C(F)(F)F)cc1

Energy above the relaxed shape: 0.157 eV

atom Fx Fy Fz x y z
C1 -0.022 -0.002 0.005 -2.219 -2.140 -1.836
O2 0.008 -0.001 0.000 -0.980 -2.217 -1.171
C3 0.012 -0.016 -0.002 0.000 -1.424 -1.814
C4 0.013 0.007 0.006 1.202 -1.374 -0.938
C5 -0.025 0.000 0.024 2.453 -1.708 -1.258
C6 0.033 0.011 -0.026 3.388 -1.583 -0.086
C7 -0.003 0.015 0.027 2.564 -0.761 0.920
C8 -0.004 -0.027 -0.010 1.088 -0.969 0.519
C9 0.008 -0.001 0.002 0.202 0.228 0.744
C10 0.044 0.050 -0.045 -0.933 0.138 1.547
C11 3.093 0.277 -2.182 -1.764 1.236 1.735
C12 0.055 0.007 -0.034 -1.466 2.440 1.109
C13 0.028 -0.025 -0.039 -2.342 3.632 1.347
F14 0.003 0.007 -0.008 -2.272 4.516 0.345
F15 -0.021 -0.019 0.016 -3.628 3.288 1.484
F16 0.009 0.014 0.029 -1.998 4.288 2.466
C17 0.003 0.012 -0.001 -0.340 2.549 0.300
C18 -0.022 0.002 0.014 0.484 1.446 0.121
H19 0.005 -0.006 -0.005 -2.139 -2.491 -2.869
H20 -0.002 0.005 0.000 -2.596 -1.113 -1.844
H21 0.011 0.006 -0.006 -2.917 -2.774 -1.297
H22 -0.008 0.009 0.004 -0.398 -0.412 -1.968
H23 -0.004 0.002 -0.003 0.253 -1.841 -2.796
H24 0.007 -0.003 -0.012 2.756 -2.086 -2.225
H25 0.001 -0.005 0.002 3.630 -2.575 0.305
H26 -0.018 -0.010 0.008 4.334 -1.103 -0.340
H27 0.001 0.004 -0.010 2.752 -1.037 1.957
H28 0.001 -0.008 -0.001 2.813 0.295 0.812
H29 -0.001 0.010 -0.005 0.658 -1.810 1.070
H30 0.000 0.008 -0.006 -1.174 -0.805 2.019
H31 -3.209 -0.307 2.264 -2.574 1.159 2.306
H32 0.002 -0.007 -0.003 -0.116 3.484 -0.191
H33 0.002 -0.004 -0.001 1.351 1.529 -0.522